Conformers (calculated, isolated molecules, atoms numbered as in the SMILES, hydrogens last, ±0.4 kJ/mol):

**N#Cc1ccnc(CO)c1**

| conformer | shape | energy above the lowest (kJ/mol) |
| --- | --- | --- |
| 1 | N6-C7-C8-O9 0°; C7-C8-O9-H15 0°; hydrogen bond O9-H···N6 1.99 Å | 0.00 |
| 2 | N6-C7-C8-O9 180°; C7-C8-O9-H15 -180° | 4.28 |
| 3 | N6-C7-C8-O9 168°; C7-C8-O9-H15 -77° | 5.56 |

**O=[N+]([O-])c1ccc(CO[SiH2]C2CCC2)cc1**

| conformer | shape | energy above the lowest (kJ/mol) |
| --- | --- | --- |
| 1 | O1-N2-C4-C5 0°; C6-C7-C8-O9 -39°; C7-C8-O9-Si10 -77°; C8-O9-Si10-C11 76°; O9-Si10-C11-C12 177° | 0.00 |
| 2 | O1-N2-C4-C5 0°; C6-C7-C8-O9 -49°; C7-C8-O9-Si10 -70°; C8-O9-Si10-C11 78°; O9-Si10-C11-C12 66° | 2.18 |
| 3 | O1-N2-C4-C5 180°; C6-C7-C8-O9 1°; C7-C8-O9-Si10 -176°; C8-O9-Si10-C11 180°; O9-Si10-C11-C12 54° | 2.31 |
| 4 | O1-N2-C4-C5 1°; C6-C7-C8-O9 -131°; C7-C8-O9-Si10 81°; C8-O9-Si10-C11 -68°; O9-Si10-C11-C12 -67° | 2.38 |
| 5 | O1-N2-C4-C5 -180°; C6-C7-C8-O9 172°; C7-C8-O9-Si10 171°; C8-O9-Si10-C11 179°; O9-Si10-C11-C12 -54° | 2.65 |